## Computed bond lengths and angles (gas phase, atoms numbered as in the SMILES, hydrogens last)

### C#CC(=O)C(=O)CCO

bond: length (Å)
C1#C2: 1.206
C2-C3: 1.446
C3=O4: 1.210
C3-C5: 1.537
C5=O6: 1.210
C5-C7: 1.500
C7-C8: 1.518
C8-O9: 1.413
C1-H10: 1.063
C7-H11: 1.093
C7-H12: 1.092
C8-H13: 1.087
C8-H14: 1.093
O9-H15: 0.961

angle: value (degrees)
C1-C2-C3: 179.5
C2-C3-O4: 123.4
C2-C3-C5: 116.2
O4-C3-C5: 120.4
C3-C5-O6: 119.3
C3-C5-C7: 116.3
O6-C5-C7: 124.4
C5-C7-C8: 111.9
C7-C8-O9: 112.2

### C#CC(=O)C(=O)CCl

bond: length (Å)
C1#C2: 1.206
C2-C3: 1.444
C3=O4: 1.211
C3-C5: 1.536
C5=O6: 1.201
C5-C7: 1.511
C7-Cl8: 1.759
C1-H9: 1.063
C7-H10: 1.088
C7-H11: 1.088

angle: value (degrees)
C1-C2-C3: 179.6
C2-C3-O4: 123.7
C2-C3-C5: 116.2
O4-C3-C5: 120.1
C3-C5-O6: 120.8
C3-C5-C7: 113.4
O6-C5-C7: 125.7
C5-C7-Cl8: 112.0

### C#CC(=O)C(=O)OC(C)=O

bond: length (Å)
C1#C2: 1.205
C2-C3: 1.441
C3=O4: 1.207
C3-C5: 1.535
C5=O6: 1.189
C5-O7: 1.369
O7-C8: 1.382
C8-C9: 1.490
C8=O10: 1.195
C1-H11: 1.063
C9-H12: 1.083
C9-H13: 1.088
C9-H14: 1.087

angle: value (degrees)
C1-C2-C3: 178.6
C2-C3-O4: 124.4
C2-C3-C5: 115.0
O4-C3-C5: 120.4
C3-C5-O6: 122.8
C3-C5-O7: 114.6
O6-C5-O7: 122.0
C5-O7-C8: 116.0
O7-C8-C9: 110.8
O7-C8-O10: 121.4
C9-C8-O10: 127.8